**Bonds broken and formed, computed (isolated molecules, 298.15 K, bond dissociation enthalpies in kJ/mol, machine-learned potential, ±2 kJ/mol)**

OB(O)n1nccc1Cl + ClCl → Cl + OB(O)n1ncc(Cl)c1Cl
Broken: H-C in OB(O)n1nccc1Cl 509, Cl-Cl in ClCl 242
Formed: H-Cl in Cl 431, C-Cl in OB(O)n1ncc(Cl)c1Cl 394
ΔH = 751 - 825 = -74 kJ/mol